Bonds broken and formed, computed (isolated molecules, 298.15 K, bond dissociation enthalpies in kcal/mol, machine-learned potential, ±0.7 kcal/mol)

CC(=O)Nc1ccc2cccc(C(C)C)c2c1 + hydrogen bromide, Br → bromomethane, CBr + CCc1cccc2ccc(NC(C)=O)cc12
Broken: C-C in CC(=O)Nc1ccc2cccc(C(C)C)c2c1 75.0, Br-H in hydrogen bromide, Br 87.2
Formed: C-Br in bromomethane, CBr 70.2, C-H in CCc1cccc2ccc(NC(C)=O)cc12 86.7
ΔH = 162.2 - 156.9 = 5.3 kcal/mol